**Bond dissociation enthalpy by substituent (computed, isolated molecules, 298.15 K, ±0.5 kcal/mol)**

substituent: molecule | product | bond dissociation enthalpy (kcal/mol)
- H: CCC(C)OS(C)(=O)=O | [CH2]C + C[CH]OS(C)(=O)=O | 89.6
- cyclopropyl: CC(CCC1CC1)OS(C)(=O)=O | C[CH]OS(C)(=O)=O + [CH2]CC1CC1 | 90.4
- mercapto: CC(CCS)OS(C)(=O)=O | C[CH]OS(C)(=O)=O + [CH2]CS | 90.7
- dimethylamino: CC(CCN(C)C)OS(C)(=O)=O | C[CH]OS(C)(=O)=O + [CH2]CN(C)C | 90.9
- benzyl: CC(CCCc1ccccc1)OS(C)(=O)=O | C[CH]OS(C)(=O)=O + [CH2]CCc1ccccc1 | 91.2
- nitro: CC(CC[N+](=O)[O-])OS(C)(=O)=O | C[CH]OS(C)(=O)=O + [CH2]C[N+](=O)[O-] | 91.9
- hydroxy: CC(CCO)OS(C)(=O)=O | C[CH]OS(C)(=O)=O + [CH2]CO | 93.4
- carbamoyl: CC(CCC(N)=O)OS(C)(=O)=O | C[CH]OS(C)(=O)=O + [CH2]CC(N)=O | 94.0

- H: [SiH3]OCC1CO1 | [SiH3] + [O]CC1CO1 | 113.1
- propynyl: CC#C[SiH2]OCC1CO1 | CC#C[SiH2] + [O]CC1CO1 | 114.7
- 4-aminophenyl: Nc1ccc([SiH2]OCC2CO2)cc1 | Nc1ccc([SiH2])cc1 + [O]CC1CO1 | 115.4
- 4-cyanophenyl: N#Cc1ccc([SiH2]OCC2CO2)cc1 | N#Cc1ccc([SiH2])cc1 + [O]CC1CO1 | 115.6
- 2-thienyl: c1csc([SiH2]OCC2CO2)c1 | [SiH2]c1cccs1 + [O]CC1CO1 | 115.8
- 4-nitrophenyl: O=[N+]([O-])c1ccc([SiH2]OCC2CO2)cc1 | O=[N+]([O-])c1ccc([SiH2])cc1 + [O]CC1CO1 | 116.0
- 2-hydroxyethyl: OCC[SiH2]OCC1CO1 | OCC[SiH2] + [O]CC1CO1 | 118.3
- cyanomethyl: N#CC[SiH2]OCC1CO1 | N#CC[SiH2] + [O]CC1CO1 | 119.4

- carbamoyl: C=Cc1ccc(C(N)=O)[nH]1 | C=Cc1c[c]c(C(N)=O)[nH]1 + [H] | 118.8
- phenyl: C=Cc1ccc(-c2ccccc2)[nH]1 | C=Cc1c[c]c(-c2ccccc2)[nH]1 + [H] | 118.9
- tert-butyl: C=Cc1ccc(C(C)(C)C)[nH]1 | C=Cc1c[c]c(C(C)(C)C)[nH]1 + [H] | 119.0
- acetyl: C=Cc1ccc(C(C)=O)[nH]1 | C=Cc1c[c]c(C(C)=O)[nH]1 + [H] | 119.3
- isopropyl: C=Cc1ccc(C(C)C)[nH]1 | C=Cc1c[c]c(C(C)C)[nH]1 + [H] | 119.4
- aminomethyl: C=Cc1ccc(CN)[nH]1 | C=Cc1c[c]c(CN)[nH]1 + [H] | 119.4
- cyclopropyl: C=Cc1ccc(C2CC2)[nH]1 | C=Cc1c[c]c(C2CC2)[nH]1 + [H] | 119.4
- ethyl: C=Cc1ccc(CC)[nH]1 | C=Cc1c[c]c(CC)[nH]1 + [H] | 119.4
- benzyl: C=Cc1ccc(Cc2ccccc2)[nH]1 | C=Cc1c[c]c(Cc2ccccc2)[nH]1 + [H] | 119.4
- methyl: C=Cc1ccc(C)[nH]1 | C=Cc1c[c]c(C)[nH]1 + [H] | 119.4
- hydroxymethyl: C=Cc1ccc(CO)[nH]1 | C=Cc1c[c]c(CO)[nH]1 + [H] | 119.5
- H: C=Cc1ccc[nH]1 | C=Cc1c[c]c[nH]1 + [H] | 119.5
- vinyl: C=Cc1ccc(C=C)[nH]1 | C=Cc1[c]cc(C=C)[nH]1 + [H] | 119.6
- dimethylamino: C=Cc1ccc(N(C)C)[nH]1 | C=Cc1c[c]c(N(C)C)[nH]1 + [H] | 119.6
- amino: C=Cc1ccc(N)[nH]1 | C=Cc1c[c]c(N)[nH]1 + [H] | 119.7
- formyl: C=Cc1ccc(C=O)[nH]1 | C=Cc1c[c]c(C=O)[nH]1 + [H] | 119.8
- methylthio: C=Cc1ccc(SC)[nH]1 | C=Cc1c[c]c(SC)[nH]1 + [H] | 119.9
- mercapto: C=Cc1ccc(S)[nH]1 | C=Cc1c[c]c(S)[nH]1 + [H] | 120.0
- acetamido: C=Cc1ccc(NC(C)=O)[nH]1 | C=Cc1c[c]c(NC(C)=O)[nH]1 + [H] | 120.0
- ethynyl: C#Cc1ccc(C=C)[nH]1 | C#Cc1[c]cc(C=C)[nH]1 + [H] | 120.2
- methoxy: C=Cc1ccc(OC)[nH]1 | C=Cc1c[c]c(OC)[nH]1 + [H] | 120.2
- methoxycarbonyl: C=Cc1ccc(C(=O)OC)[nH]1 | C=Cc1c[c]c(C(=O)OC)[nH]1 + [H] | 120.3
- hydroxy: C=Cc1ccc(O)[nH]1 | C=Cc1c[c]c(O)[nH]1 + [H] | 120.3
- carboxy: C=Cc1ccc(C(=O)O)[nH]1 | C=Cc1c[c]c(C(=O)O)[nH]1 + [H] | 120.4
- trifluoromethyl: C=Cc1ccc(C(F)(F)F)[nH]1 | C=Cc1c[c]c(C(F)(F)F)[nH]1 + [H] | 120.5
- cyano: C=Cc1ccc(C#N)[nH]1 | C=Cc1c[c]c(C#N)[nH]1 + [H] | 120.7
- methylsulfonyl: C=Cc1ccc(S(C)(=O)=O)[nH]1 | C=Cc1c[c]c(S(C)(=O)=O)[nH]1 + [H] | 120.7
- bromo: C=Cc1ccc(Br)[nH]1 | C=Cc1c[c]c(Br)[nH]1 + [H] | 120.7
- chloro: C=Cc1ccc(Cl)[nH]1 | C=Cc1c[c]c(Cl)[nH]1 + [H] | 120.8
- acetoxy: C=Cc1ccc(OC(C)=O)[nH]1 | C=Cc1c[c]c(OC(C)=O)[nH]1 + [H] | 120.9
- fluoro: C=Cc1ccc(F)[nH]1 | C=Cc1c[c]c(F)[nH]1 + [H] | 121.4
- nitro: C=Cc1ccc([N+](=O)[O-])[nH]1 | C=Cc1c[c]c([N+](=O)[O-])[nH]1 + [H] | 121.7